# Conformers of CO[C@]1(F)CN(COCCO)[C@H]2CNCO[C@H]21, computed (isolated molecules, atoms numbered as in the SMILES, hydrogens last, ±0.4 kJ/mol)

conformer: shape | energy above the lowest (kJ/mol)
- 1: C1-O2-C3-F4 -65°; C5-N6-C7-O8 61°; N6-C7-O8-C9 179°; C7-O8-C9-C10 -177°; O8-C9-C10-O11 60°; N6 on C12 equatorial; C3 on C17 axial | 0.00
- 2: C1-O2-C3-F4 56°; C5-N6-C7-O8 62°; N6-C7-O8-C9 -176°; C7-O8-C9-C10 172°; O8-C9-C10-O11 -61°; N6 on C12 equatorial; C3 on C17 axial | 8.56
- 3: C1-O2-C3-F4 -61°; C5-N6-C7-O8 66°; N6-C7-O8-C9 87°; C7-O8-C9-C10 -81°; O8-C9-C10-O11 75°; hydrogen bond O11-H···N6 1.92 Å | 10.97
- 4: C1-O2-C3-F4 57°; C5-N6-C7-O8 62°; N6-C7-O8-C9 -179°; C7-O8-C9-C10 180°; O8-C9-C10-O11 179°; N6 on C12 equatorial; C3 on C17 axial | 18.75
- 5: C1-O2-C3-F4 -65°; C5-N6-C7-O8 -70°; N6-C7-O8-C9 -71°; C7-O8-C9-C10 -92°; O8-C9-C10-O11 176°; N6 on C12 equatorial; C3 on C17 axial | 19.88